## Bonds broken and formed (computed, gas phase, 298.15 K, bond dissociation enthalpies in kJ/mol, ±2 kJ/mol)

COC(=O)C1CCCC(N(C)C)O1 + methane (C) -> trimethylamine (CN(C)C) + COC(=O)C1CCCCO1: ΔH 47.1 kJ/mol
  broken: N-C in COC(=O)C1CCCC(N(C)C)O1 342.0, C-H in methane (C) 438.0
  formed: N-C in trimethylamine (CN(C)C) 329.9, C-H in COC(=O)C1CCCCO1 403.0